# Electron affinities of radicals (calculated, isolated molecules, 298.15 K, ±0.5 kcal/mol)

radical	anion	electron affinity (kcal/mol)
[CH2]C(=O)CCC(Cl)CC=C	C=CCC(Cl)CCC([CH2-])=O	48.4
C=CCC(Cl)C[CH]C(C)=O	C=CCC(Cl)C[CH-]C(C)=O	50.1